Electron affinities of radicals, computed (isolated molecules, 298.15 K, machine-learned potential, ±0.7 kcal/mol):

{"radical": "CSc1cc(N[O])cc2ccc(N(C)CCl)cc12", "anion": "CSc1cc(N[O-])cc2ccc(N(C)CCl)cc12", "electron_affinity_kcal_per_mol": 34.5}
{"radical": "CSc1cc([N]O)cc2ccc(N(C)CCl)cc12", "anion": "CSc1cc([N-]O)cc2ccc(N(C)CCl)cc12", "electron_affinity_kcal_per_mol": 41.2}